# Geometry (computed, isolated molecules, Å, at the energy minimum)

## O=C(CCCl)OCc1ccco1, C8H9ClO3

Rotational constants (GHz): 2.053, 0.298, 0.291

21
C8H9ClO3
O -1.3888 0.2139 -0.1280
H -0.1577 3.8518 0.8943
Cl -0.3929 3.8528 3.2294
H 0.5334 -4.5133 -0.1667
C 1.3123 -1.5046 -1.2487
H 2.8013 -3.1418 -0.8217
H -0.8102 0.1627 -2.1168
H -1.9262 2.1510 1.4432
C 0.0014 3.1003 1.6601
C 0.6822 -3.5077 -0.5129
O -0.4405 -2.7614 -0.6684
H 1.8880 -0.6552 -1.5698
C -0.0388 -1.5375 -1.1203
H -0.7282 1.1569 2.2376
C -0.5375 1.2176 0.1308
C 1.7842 -2.7947 -0.8514
H 1.0531 2.8379 1.6820
O 0.3737 1.5352 -0.5919
H -2.0381 -1.0171 -1.5848
C -0.8701 1.8846 1.4382
C -1.1006 -0.5315 -1.3340

## O=C(CCF)OCCl, C4H6ClFO2

Rotational constants (GHz): 5.221, 0.692, 0.688

14
C4H6ClFO2
O -0.7115 -0.5926 1.0983
H 0.4689 -2.5636 0.7420
C -0.1502 -0.2523 0.0965
F 0.9602 2.1652 1.3700
H 0.7785 1.2859 -1.0590
H -0.9782 1.2403 -1.1278
Cl -1.0008 -3.2335 -0.9518
C -0.2126 2.1804 0.6298
C -0.1185 1.1447 -0.4607
O 0.5301 -1.1077 -0.7134
H -0.3255 3.1775 0.2090
C 0.4755 -2.4598 -0.3362
H 1.3201 -2.9473 -0.8032
H -1.0358 1.9628 1.3066

## O=C(CCF)OCc1ccc(Cl)cc1, C10H10ClFO2

Rotational constants (GHz): 1.781, 0.215, 0.208

24
C10H10ClFO2
H 0.3591 2.4737 2.9929
H -0.8626 -1.0078 -3.1258
H -0.3330 0.6486 -4.9572
Cl -1.7005 1.7080 4.7833
C 0.4317 -0.0864 -1.6879
C -1.3596 -0.4451 3.1934
C 0.2687 -0.5319 1.4035
C 0.6601 0.7708 1.7085
H 0.9199 -2.3550 0.4868
O 0.1593 -1.1685 -0.9448
H 0.8450 1.4175 -3.8578
C -0.7430 -1.1291 2.1538
H 1.9295 -0.9403 0.1029
H -1.2636 0.6551 -2.6955
C 0.9155 -1.2881 0.2821
C 0.0553 1.4669 2.7481
H 1.4358 1.2422 1.1218
C -0.4407 -0.0282 -2.9164
O 1.2560 0.7439 -1.4016
H -1.0500 -2.1419 1.9276
C -0.9495 0.8499 3.4809
C 0.3255 0.4944 -4.1047
F 1.2805 -0.4424 -4.4747
H -2.1394 -0.9064 3.7808

## O=C(CCO)OCBr, C4H7BrO3

Rotational constants (GHz): 4.278, 0.512, 0.503

15
C4H7BrO3
H 1.1920 1.1501 1.7991
C -2.5378 0.0917 -0.7898
H -3.0482 0.4167 -1.6849
O 2.0481 1.0795 1.3682
H 1.3413 0.6512 -1.1857
C 1.0985 -0.1580 -0.4960
C -0.3227 0.0210 -0.0516
O -1.1772 -0.0218 -1.1065
H 1.8020 -0.9775 1.3618
Br -3.2934 -1.6309 -0.3101
O -0.6890 0.1925 1.0812
C 2.0522 -0.1569 0.6853
H -2.6973 0.7441 0.0595
H 1.1634 -1.0906 -1.0590
H 3.0680 -0.3111 0.3285